Geometry and vibrations, calculated (isolated molecules, Å, at the energy minimum)

CS(=O)(=O)COC(=O)C[N+](=O)[O-], C4H7NO6S

Frequencies (harmonic, cm-1): 27, 43, 57, 64, 75, 144, 199, 227, 235, 317, 336, 356, 432, 455, 459, 518, 574, 606, 695, 710, 792, 803, 850, 952, 969, 978, 1012, 1015, 1085, 1180, 1226, 1249, 1284, 1337, 1346, 1360, 1394, 1411, 1451, 1455, 1463, 1466, 1622, 1839, 3059, 3094, 3119, 3167, 3175, 3177, 3192
Zero-point energy: 347.2 kJ/mol
Entropy at 298.15 K (vibrations below 60 cm^-1 counted as 60): 472.6 J/(mol K)
Rotational constants (GHz): 1.498, 0.545, 0.468

19
C4H7NO6S
C -1.183 2.053 -0.521
S -0.805 1.568 1.130
O -1.646 0.461 1.473
O -0.725 2.726 1.966
C 0.868 0.936 0.998
O 0.866 -0.140 0.076
C 0.756 -1.376 0.603
O 0.883 -1.660 1.754
C 0.461 -2.411 -0.461
N 0.326 -1.799 -1.811
O -0.756 -1.308 -2.089
O 1.312 -1.812 -2.529
H -0.505 2.845 -0.827
H -2.206 2.422 -0.489
H -1.113 1.183 -1.169
H 1.158 0.620 1.998
H 1.521 1.713 0.614
H 1.271 -3.132 -0.500
H -0.484 -2.886 -0.217

CS(=O)(=O)[C@H]1CCC(=O)[C@H](CO)C1, C8H14O4S

Frequencies (harmonic, cm-1): 39, 62, 94, 133, 155, 190, 198, 232, 248, 280, 308, 329, 356, 368, 435, 474, 492, 518, 539, 607, 652, 673, 746, 762, 783, 860, 882, 902, 946, 968, 972, 989, 997, 1072, 1087, 1113, 1127, 1155, 1166, 1177, 1215, 1240, 1256, 1297, 1320, 1330, 1352, 1356, 1362, 1375, 1386, 1396, 1412, 1434, 1461, 1464, 1481, 1493, 1505, 1507, 1758, 3039, 3043, 3045, 3052, 3057, 3060, 3066, 3090, 3096, 3116, 3131, 3168, 3181, 3802
Zero-point energy: 588.8 kJ/mol
Entropy at 298.15 K (vibrations below 60 cm^-1 counted as 60): 471.6 J/(mol K)
Rotational constants (GHz): 1.364, 0.481, 0.418

27
C8H14O4S
C -0.439 1.076 3.072
S -0.652 1.614 1.402
O -1.790 2.489 1.372
O 0.621 2.092 0.932
C -1.102 0.120 0.514
C -1.672 0.491 -0.857
C -0.587 0.917 -1.853
C 0.471 -0.150 -1.942
O 0.766 -0.689 -2.991
C 1.116 -0.537 -0.626
C 2.104 -1.680 -0.808
O 1.485 -2.853 -1.302
C 0.038 -0.893 0.408
H -1.372 0.658 3.439
H -0.188 1.978 3.626
H 0.375 0.361 3.135
H -1.908 -0.293 1.126
H -2.181 -0.395 -1.241
H -2.418 1.277 -0.749
H -1.009 1.079 -2.842
H -0.117 1.841 -1.509
H 1.650 0.351 -0.274
H 2.912 -1.360 -1.469
H 2.540 -1.941 0.156
H 1.244 -2.653 -2.212
H 0.514 -1.050 1.377
H -0.401 -1.851 0.121

Cc1cccc(/C=C/CC(=O)O)c1, C11H12O2

Frequencies (harmonic, cm-1): 24, 30, 35, 50, 92, 128, 206, 221, 282, 291, 325, 420, 442, 498, 522, 531, 552, 629, 638, 663, 704, 756, 779, 832, 895, 900, 922, 943, 975, 988, 994, 1016, 1030, 1065, 1104, 1122, 1156, 1184, 1189, 1214, 1269, 1294, 1310, 1331, 1348, 1353, 1416, 1420, 1458, 1465, 1497, 1504, 1526, 1632, 1656, 1714, 1819, 3030, 3039, 3105, 3106, 3128, 3137, 3172, 3172, 3179, 3183, 3199, 3773
Zero-point energy: 535.8 kJ/mol
Entropy at 298.15 K (vibrations below 60 cm^-1 counted as 60): 476.9 J/(mol K)
Rotational constants (GHz): 1.891, 0.311, 0.272

25
C11H12O2
C 0.601 0.224 -3.669
C -0.319 0.577 -2.535
C -1.507 1.273 -2.770
C -2.361 1.584 -1.721
C -2.042 1.201 -0.424
C -0.867 0.494 -0.164
C -0.562 0.091 1.215
C 0.305 -0.859 1.575
C 0.574 -1.225 2.998
C 2.047 -1.263 3.313
O 2.941 -1.267 2.510
O 2.262 -1.323 4.643
C -0.012 0.202 -1.231
H 0.356 -0.759 -4.073
H 1.638 0.197 -3.340
H 0.518 0.945 -4.481
H -1.753 1.580 -3.778
H -3.274 2.130 -1.914
H -2.708 1.445 0.394
H -1.114 0.613 1.991
H 0.858 -1.413 0.827
H 0.083 -0.543 3.691
H 0.194 -2.226 3.225
H 3.219 -1.373 4.760
H 0.925 -0.307 -1.041

C#CC[C@H]1C(=O)OC[C@H]1Br, C7H7BrO2

Frequencies (harmonic, cm-1): 47, 71, 111, 169, 187, 233, 313, 333, 400, 437, 562, 595, 610, 649, 662, 720, 762, 841, 920, 937, 979, 1008, 1070, 1086, 1146, 1173, 1214, 1230, 1249, 1269, 1306, 1336, 1386, 1405, 1478, 1516, 1859, 2180, 3015, 3047, 3070, 3115, 3157, 3159, 3463
Zero-point energy: 331.8 kJ/mol
Entropy at 298.15 K (vibrations below 60 cm^-1 counted as 60): 414.6 J/(mol K)
Rotational constants (GHz): 1.025, 0.937, 0.597

17
C7H7BrO2
C -2.667 1.953 0.140
C -1.506 1.774 -0.129
C -0.107 1.498 -0.442
C 0.160 0.003 -0.490
C 1.589 -0.345 -0.872
O 2.340 0.284 -1.553
O 1.913 -1.543 -0.322
C 0.808 -2.047 0.439
C -0.053 -0.835 0.760
Br 0.626 0.053 2.356
H -3.685 2.136 0.377
H 0.159 1.925 -1.409
H 0.538 1.963 0.303
H -0.475 -0.443 -1.266
H 1.202 -2.551 1.314
H 0.246 -2.753 -0.178
H -1.089 -1.071 0.971

C#CC[C@H]1C(=O)OC[C@@H]1Br, C7H7BrO2

Frequencies (harmonic, cm-1): 46, 79, 110, 150, 192, 248, 270, 312, 328, 446, 533, 590, 647, 650, 670, 722, 785, 824, 889, 952, 994, 1058, 1067, 1090, 1154, 1170, 1199, 1234, 1260, 1305, 1320, 1357, 1384, 1404, 1473, 1528, 1861, 2180, 3047, 3061, 3070, 3107, 3121, 3156, 3461
Zero-point energy: 332.0 kJ/mol
Entropy at 298.15 K (vibrations below 60 cm^-1 counted as 60): 417.4 J/(mol K)
Rotational constants (GHz): 1.361, 0.663, 0.518

17
C7H7BrO2
C -2.720 1.173 -0.041
C -1.946 0.510 0.601
C -0.966 -0.281 1.342
C 0.302 -0.531 0.534
C 0.062 -1.407 -0.690
O -0.701 -2.318 -0.793
O 0.877 -1.008 -1.700
C 1.723 0.065 -1.256
C 0.967 0.679 -0.088
Br 2.132 1.647 1.110
H -3.420 1.746 -0.597
H -1.401 -1.245 1.605
H -0.706 0.234 2.267
H 1.026 -1.062 1.158
H 2.682 -0.342 -0.936
H 1.869 0.747 -2.087
H 0.223 1.393 -0.430

CCc1c(N(C)C)ccc2c1[C@H](OC(F)(F)F)CCC2, C15H20F3NO

Frequencies (harmonic, cm-1): 22, 40, 52, 75, 90, 114, 120, 136, 175, 181, 200, 216, 229, 254, 266, 288, 303, 325, 344, 376, 402, 415, 445, 453, 467, 501, 513, 537, 583, 596, 618, 638, 659, 666, 699, 740, 784, 790, 837, 852, 866, 887, 902, 918, 967, 976, 988, 992, 1024, 1072, 1075, 1088, 1095, 1099, 1119, 1124, 1173, 1174, 1184, 1190, 1204, 1220, 1229, 1247, 1251, 1254, 1282, 1296, 1304, 1330, 1345, 1352, 1360, 1379, 1381, 1399, 1402, 1412, 1442, 1463, 1468, 1483, 1488, 1494, 1500, 1501, 1504, 1505, 1510, 1520, 1524, 1531, 1622, 1643, 2957, 2960, 3012, 3033, 3043, 3051, 3073, 3074, 3076, 3088, 3100, 3103, 3119, 3125, 3127, 3128, 3130, 3142, 3168, 3199
Zero-point energy: 876.1 kJ/mol
Entropy at 298.15 K (vibrations below 60 cm^-1 counted as 60): 584.2 J/(mol K)
Rotational constants (GHz): 0.530, 0.248, 0.188

40
C15H20F3NO
C -1.858 -1.091 1.691
C -1.029 -1.529 0.482
C -0.492 -0.339 -0.272
C -1.355 0.356 -1.135
N -2.661 -0.176 -1.370
C -2.661 -1.163 -2.441
C -3.693 0.819 -1.597
C -0.929 1.537 -1.739
C 0.345 2.024 -1.505
C 1.237 1.337 -0.687
C 0.815 0.148 -0.075
C 1.770 -0.602 0.827
O 1.351 -0.290 2.196
C 1.611 -1.186 3.147
F 2.920 -1.340 3.399
F 1.033 -0.781 4.267
F 1.145 -2.411 2.861
C 3.220 -0.210 0.616
C 3.375 1.299 0.662
C 2.629 1.900 -0.516
H -2.225 -1.958 2.239
H -1.262 -0.483 2.369
H -2.713 -0.505 1.360
H -0.221 -2.175 0.816
H -1.659 -2.128 -0.171
H -1.887 -1.907 -2.267
H -2.478 -0.703 -3.423
H -3.629 -1.665 -2.469
H -4.663 0.325 -1.556
H -3.654 1.574 -0.815
H -3.615 1.318 -2.573
H -1.596 2.081 -2.393
H 0.661 2.949 -1.971
H 1.652 -1.674 0.686
H 3.846 -0.707 1.353
H 3.518 -0.582 -0.369
H 2.967 1.675 1.602
H 4.427 1.580 0.627
H 3.195 1.700 -1.433
H 2.562 2.984 -0.426